# Computed bonds broken and formed (gas phase, 298.15 K, bond dissociation enthalpies in kcal/mol, ±0.6 kcal/mol)

C#CCC=Cc1cccc(CN)c1 + bromine, BrBr -> C#CCC=Cc1cccc(Br)c1 + NCBr: ΔH -9.1 kcal/mol
  broken: C-C in C#CCC=Cc1cccc(CN)c1 95.1, Br-Br in bromine, BrBr 46.0
  formed: C-Br in C#CCC=Cc1cccc(Br)c1 82.1, C-Br in NCBr 68.1

C#Cc1cccc(C=CC(F)F)c1 + hydrogen bromide, Br -> bromoacetylene, C#CBr + FC(F)C=Cc1ccccc1: ΔH 18.7 kcal/mol
  broken: C-C in C#Cc1cccc(C=CC(F)F)c1 139.6, Br-H in hydrogen bromide, Br 87.2
  formed: C-Br in bromoacetylene, C#CBr 95.3, C-H in FC(F)C=Cc1ccccc1 112.8

C#Cc1cccc(C=CCC(=O)O)c1 + hydrogen sulfide, S -> C#Cc1cccc(C=CCS)c1 + formic acid, O=CO: ΔH 9.6 kcal/mol
  broken: C-C in C#Cc1cccc(C=CCC(=O)O)c1 73.3, S-H in hydrogen sulfide, S 90.9
  formed: C-S in C#Cc1cccc(C=CCS)c1 56.2, C-H in formic acid, O=CO 98.4